## Bonds broken and formed (computed, gas phase, 298.15 K, bond dissociation enthalpies in kJ/mol, from a machine-learned potential, ±1.8 kJ/mol)

CC(C)(C)CN + ammonia, N → CC(C)(C)CNN + hydrogen, [H][H]: ΔH 163.2 kJ/mol
  broken: N-H in CC(C)(C)CN 413.6, N-H in ammonia, N 448.6
  formed: N-N in CC(C)(C)CNN 263.6, H-H in hydrogen, [H][H] 435.4